# Conformers, calculated (isolated molecules, atoms numbered as in the SMILES, hydrogens last, from a machine-learned potential, ±0.1 kcal/mol)

## O=C1[C@H](Br)CC[C@H]1c1ccccc1

conformer	shape	relative energy (kcal/mol)
1	C6-C7-C8-C9 8°	0.00
2	C6-C7-C8-C9 -69°	0.66
3	C6-C7-C8-C9 2°	0.69

## O=C1[C@H](C(F)F)CC[C@H]1C(F)(F)F

conformer	shape	relative energy (kcal/mol)
1	C2-C3-C4-F5 176°; C8-C9-C10-F11 -54°	0.00
2	C2-C3-C4-F5 178°; C8-C9-C10-F11 -61°	0.50
3	C2-C3-C4-F5 -167°; C8-C9-C10-F11 -175°	2.03
4	C2-C3-C4-F5 64°; C8-C9-C10-F11 -59°	2.81
5	C2-C3-C4-F5 -52°; C8-C9-C10-F11 65°	2.96

## O=C1[C@@H](C(F)F)CC[C@H]1C1CCC1

conformer	shape	relative energy (kcal/mol)
1	C2-C3-C4-F5 66°; C8-C9-C10-C11 -72°	0.00
2	C2-C3-C4-F5 -176°; C8-C9-C10-C11 -65°	0.33
3	C2-C3-C4-F5 -177°; C8-C9-C10-C11 -48°	0.53
4	C2-C3-C4-F5 69°; C8-C9-C10-C11 178°	0.97
5	C2-C3-C4-F5 67°; C8-C9-C10-C11 -67°	1.30

## O=C1[C@H](C(F)F)CC[C@H]1[C@H]1CO1

conformer	shape	relative energy (kcal/mol)
1	C2-C3-C4-F5 -65°; C8-C9-C10-C11 -150°	0.00
2	C2-C3-C4-F5 178°; C8-C9-C10-C11 -41°	0.54
3	C2-C3-C4-F5 -165°; C8-C9-C10-C11 -28°	1.43
4	C2-C3-C4-F5 -66°; C8-C9-C10-C11 -153°	1.44